Dissociation curves of C=C/C=N/CO and hydrogen sulfide (S), C···S (computed, isolated molecules, molecules kept rigid in the shapes that they have in contact, zero with the same shapes far apart, ±0.4 kJ/mol)

| distance (Å) | interaction energy (kJ/mol) |
| --- | --- |
| 3.26 | -12 |
| 3.46 | -17 |
| 3.66 | -18 |
| 3.86 | -17 |
| 4.06 | -15 |
| 4.36 | -12 |
| 4.66 | -10 |
| 5.16 | -6 |
| 5.66 | -4 |
| 6.66 | -2 |
| 7.66 | -1 |
| 9.66 | 0 |